Calculated positions (Å) and forces (kcal/mol/Å, ±0.2), a distorted molecule. Atoms in the order of the SMILES, hydrogens last

# COC(=O)CO/C=C\S

Energy above the relaxed shape: 25.6 kcal/mol

atom x y z Fx Fy Fz
C1 -0.384 -2.337 -2.427 -6.0 -41.4 -55.9
O2 0.098 -2.310 -1.172 -9.8 129.9 98.3
C3 -0.250 -0.826 -0.655 6.7 -33.8 -15.6
O4 -0.810 0.011 -1.308 19.4 -41.9 11.1
C5 0.248 -0.654 0.767 0.8 -7.5 -3.3
O6 -0.151 0.561 1.339 -0.8 -1.9 -1.5
C7 0.491 1.667 0.851 0.5 0.8 -0.9
C8 0.437 2.830 1.497 -0.5 0.7 0.7
S9 -0.397 3.130 3.005 0.2 -0.4 -0.5
H10 -0.111 -3.368 -2.613 -9.9 -7.1 -31.8
H11 -1.457 -2.199 -2.516 -3.3 1.1 2.1
H12 0.121 -1.672 -3.124 1.9 2.8 -0.8
H13 1.335 -0.767 0.770 0.1 -0.6 -1.2
H14 -0.172 -1.449 1.377 0.0 -0.8 -0.9
H15 1.002 1.559 -0.095 0.4 0.0 0.0
H16 0.926 3.690 1.067 0.1 -0.3 0.2
H17 -0.865 1.886 3.154 0.1 0.3 -0.1